Computed conformers of CCOC[C@@H]1CC[C@@H](/C=C/[C@H]2C[C@H](N)CCO2)CC1 (isolated molecules, atoms numbered as in the SMILES, hydrogens last, machine-learned potential, ±0.004 eV):

conformer	shape	relative energy (eV)
1	C1-C2-O3-C4 180°; C2-O3-C4-C5 176°; O3-C4-C5-C6 -66°; C7-C8-C9-C10 -120°; C9-C10-C11-C12 118°	0.000
2	C1-C2-O3-C4 -79°; C2-O3-C4-C5 -78°; O3-C4-C5-C6 -54°; C7-C8-C9-C10 -119°; C9-C10-C11-C12 -145°; C4 on C5 axial; C9 on C8 axial; C10 on C11 axial; N14 on C13 equatorial	0.030
3	C1-C2-O3-C4 -76°; C2-O3-C4-C5 -177°; O3-C4-C5-C6 63°; C7-C8-C9-C10 -118°; C9-C10-C11-C12 -144°; C4 on C5 axial; C9 on C8 axial; C10 on C11 axial; N14 on C13 equatorial	0.035
4	C1-C2-O3-C4 -173°; C2-O3-C4-C5 -70°; O3-C4-C5-C6 -132°; C7-C8-C9-C10 -125°; C9-C10-C11-C12 12°; C4 on C5 axial; C9 on C8 axial; C10 on C11 axial; N14 on C13 equatorial	0.054
5	C1-C2-O3-C4 -78°; C2-O3-C4-C5 -76°; O3-C4-C5-C6 -53°; C7-C8-C9-C10 -121°; C9-C10-C11-C12 120°; C4 on C5 axial; C9 on C8 axial; C10 on C11 axial; N14 on C13 equatorial	0.070